**Reaction energies, calculated (gas phase, 298.15 K, ±0.8 kcal/mol)**

reaction: heat of reaction (kcal/mol); Gibbs energy of reaction (kcal/mol)
CC(=O)OC1CCC(Cl)CC1c1ccco1 ⇌ CC(=O)OC1CCC=CC1c1ccco1 + hydrogen chloride, Cl: 15.9; 5.4
CC(=O)OC1CCC=CC1(Cl)c1ccco1 + hydrogen chloride, Cl ⇌ CC(=O)OC1CCC=CC1c1ccco1 + chlorine, ClCl: 27.4; 26.8
CC(=O)OC1CCC(O)CC1c1ccco1 ⇌ CC(=O)OC1CCC=CC1c1ccco1 + water, O: 10.7; -0.5
ethane, CC + O=COC1CCC=CC1c1ccco1 ⇌ CC(=O)OC1CCC=CC1c1ccco1 + methane, C: -10.4; -10.1